Calculated reaction enthalpies from bond strengths (gas phase, 298.15 K, bond dissociation enthalpies in kJ/mol, from a machine-learned potential, ±2 kJ/mol)

C=Cc1ncc(C=O)cn1 + Cl -> C=Cc1ncc(C=O)c(Cl)n1 + [H][H]; broken C-H in C=Cc1ncc(C=O)cn1 443.5, Cl-H in Cl 431.1; formed C-Cl in C=Cc1ncc(C=O)c(Cl)n1 379.4, H-H in [H][H] 435.4; ΔH 874.6 - 814.8 = 59.8 kJ/mol